Calculated isomers (isolated molecules, 298.15 K, ±0.01 eV)

C6H8FNO

isomer: enthalpy above the lowest of these (eV)
O=C(CC1CC1)/N=C/F: 0.000
O=C(CC1CC1)/N=C\F: 0.018

C11H12FN3

CN[C@H]1Cc2c(ccc3[nH]ncc23)[C@H]1F: 0.000
CN[C@H]1Cc2c(ccc3[nH]ncc23)[C@@H]1F: 0.019